**Isomers of C13H19ClF3N5O, computed (isolated molecules, 298.15 K, ±0.3 kcal/mol)**

| isomer | enthalpy above the lowest of these (kcal/mol) |
| --- | --- |
| CO[C@@H](CCl)[C@@]12N[C@](F)(CCn3nnc(C)n3)C[C@@H]1[C@@H]2C(F)F | 0.0 |
| CO[C@@H](CCl)[C@@]12N[C@@](F)(CCn3nnc(C)n3)C[C@@H]1[C@@H]2C(F)F | 0.3 |